A distorted molecule: computed positions (Å), displacements from the relaxed shape (Å), forces (meV/Å, ±9) and work on the way back, half of force times distance (meV); atoms in the order of the SMILES, hydrogens last

# CC#C/C(O)=C/C(=O)CC(C)(C)C

{"atoms": ["C", "C", "C", "C", "O", "C", "C", "O", "C", "C", "C", "C", "C", "H", "H", "H", "H", "H", "H", "H", "H", "H", "H", "H", "H", "H", "H", "H", "H"],
 "positions": [[0.426, -5.17, -2.566], [0.205, -3.814, -2.497], [0.013, -2.592, -2.229], [-0.305, -1.134, -2.127], [-1.184, -0.676, -2.845], [0.435, -0.36, -1.101], [0.131, 0.921, -0.893], [-0.754, 1.439, -1.456], [0.73, 1.733, 0.121], [0.071, 1.783, 1.465], [0.789, 2.52, 2.51], [-0.27, 0.149, 2.153], [-1.418, 2.3, 1.422], [0.387, -5.76, -1.712], [0.037, -5.487, -3.432], [1.596, -5.139, -3.036], [-1.314, 0.38, -2.515], [1.047, -0.925, -0.496], [1.669, 1.211, 0.284], [0.883, 2.776, -0.149], [0.914, 3.517, 2.17], [0.375, 2.678, 3.521], [1.909, 2.112, 2.728], [-0.799, -0.076, 1.367], [0.775, -0.099, 2.256], [-0.721, 0.513, 3.217], [-1.808, 2.405, 2.57], [-2.07, 1.771, 0.698], [-1.224, 3.346, 1.008]],
 "displacements": [[-0.111, -0.028, 0.091], [-0.016, -0.076, -0.061], [0.051, -0.02, 0.03], [0.024, 0.056, -0.085], [0.079, 0.003, -0.013], [0.119, 0.099, -0.016], [0.132, -0.014, 0.0], [0.106, -0.065, 0.132], [0.011, 0.027, -0.061], [0.087, 0.053, -0.076], [-0.047, -0.036, 0.008], [-0.097, -0.169, 0.053], [-0.029, -0.082, 0.024], [-0.064, -0.055, 0.017], [0.177, 0.089, -0.043], [0.041, 0.107, -0.01], [0.024, 0.105, 0.043], [-0.02, 0.014, -0.017], [-0.044, -0.067, -0.047], [0.053, 0.045, 0.024], [-0.048, -0.058, 0.037], [0.013, 0.07, 0.037], [0.084, -0.002, 0.101], [0.003, 0.225, -0.093], [-0.022, 0.075, 0.055], [-0.086, 0.156, 0.129], [0.064, -0.039, 0.197], [-0.034, -0.043, -0.033], [0.077, -0.045, 0.015]],
 "forces": [[5987.0, 364.0, -1550.0], [-1735.0, 7553.0, 2396.0], [169.0, -2432.0, -1254.0], [5120.0, -1792.0, 5081.0], [-3446.0, 3839.0, -2072.0], [-1275.0, -5215.0, -3672.0], [1799.0, 272.0, 2885.0], [-6737.0, 3226.0, -5501.0], [2769.0, 134.0, 2500.0], [-4366.0, -3656.0, 2486.0], [3704.0, -11.0, 1436.0], [3665.0, 6555.0, 4797.0], [1277.0, 2199.0, 1082.0], [-273.0, -921.0, 1288.0], [-2294.0, -2072.0, -2655.0], [-2354.0, -597.0, 1713.0], [740.0, -1745.0, -51.0], [1457.0, -909.0, 990.0], [854.0, 645.0, 336.0], [137.0, -78.0, -633.0], [500.0, 1268.0, -428.0], [-492.0, -782.0, -607.0], [-2458.0, 753.0, -708.0], [-3125.0, -2701.0, -3299.0], [-143.0, -1298.0, 34.0], [690.0, -1537.0, -2882.0], [608.0, -405.0, -3087.0], [300.0, 192.0, 841.0], [-1082.0, -846.0, 534.0]],
 "work": [[408.0], [346.0], [-10.0], [205.0], [117.0], [305.0], [-117.0], [825.0], [59.0], [381.0], [81.0], [605.0], [96.0], [-45.0], [238.0], [89.0], [84.0], [29.0], [48.0], [6.0], [57.0], [42.0], [140.0], [155.0], [46.0], [335.0], [277.0], [23.0], [19.0]]}

Sum of the work: 4843 meV. Energy above the relaxed shape: 5406 meV